Reaction enthalpies from bond strengths (computed, gas phase, 298.15 K, bond dissociation enthalpies in kJ/mol, from a machine-learned potential, ±2 kJ/mol)

CSCC(=O)ON=CC(C)=O + hydrogen bromide, Br → CSCBr + CC(=O)C=NOC=O; broken C-C in CSCC(=O)ON=CC(C)=O 350.6, Br-H in hydrogen bromide, Br 364.7; formed C-Br in CSCBr 262.0, C-H in CC(=O)C=NOC=O 413.4; ΔH 715.3 - 675.4 = 39.9 kJ/mol